Reaction enthalpies from bond strengths (calculated, isolated molecules, 298.15 K, bond dissociation enthalpies in kcal/mol, ±0.5 kcal/mol)

C=CN(C)CCN + hydrogen chloride, Cl -> C=CN(C)C(Cl)CN + hydrogen, [H][H]
Broken: C-H in C=CN(C)CCN 92.0, Cl-H in hydrogen chloride, Cl 103.0
Formed: C-Cl in C=CN(C)C(Cl)CN 81.4, H-H in hydrogen, [H][H] 104.1
ΔH = 195.0 - 185.5 = 9.5 kcal/mol

CCCP(C)(C)=O + hydrogen fluoride, F -> fluoromethane, CF + CCP(C)(C)=O
Broken: C-C in CCCP(C)(C)=O 88.6, F-H in hydrogen fluoride, F 136.3
Formed: C-F in fluoromethane, CF 110.3, C-H in CCP(C)(C)=O 100.5
ΔH = 224.9 - 210.8 = 14.1 kcal/mol